Calculated geometry of C=C(NC[C@@H]1CCN[C@H]2NCC[C@H]12)c1ccsc1, C14H21N3S (gas phase, Å, at the energy minimum):

39
C=C(NC[C@@H]1CCN[C@H]2NCC[C@H]12)c1ccsc1 C14H21N3S
H 3.198 2.602 -0.222
C -1.213 -2.855 -0.479
H 2.263 1.992 -2.305
C 2.001 1.431 -1.408
N 3.588 1.266 1.909
H -0.300 -2.857 0.094
H 0.684 -0.844 -0.231
H 0.695 1.241 3.474
H -0.695 1.672 0.781
C -3.453 -0.731 -2.494
H -0.126 1.620 -1.700
H 2.969 1.846 3.842
H -6.000 -3.141 -2.506
C -4.054 -2.763 -1.561
H 3.254 0.115 3.686
H -3.968 -3.626 -0.921
H 0.599 2.931 -0.776
H 2.634 -0.111 0.591
S -4.963 -1.055 -3.226
C 2.687 0.966 0.814
C -0.145 -0.300 0.224
H -2.018 0.242 -0.466
H 4.450 0.745 1.841
C 1.348 1.420 1.380
H 1.439 2.505 1.504
H -1.620 -3.805 -0.783
H -0.329 -0.760 1.202
H 1.160 -0.276 2.708
H 1.995 0.376 -1.691
C 0.204 1.174 0.399
C 2.863 0.993 3.170
C 1.387 0.788 2.765
N -1.298 -0.444 -0.640
C -1.817 -1.715 -0.862
C -5.124 -2.531 -2.375
H -2.894 0.149 -2.763
C 0.607 1.848 -0.925
N 3.070 1.615 -0.421
C -3.076 -1.725 -1.627

Rotational constants (GHz): 1.006, 0.146, 0.137